Effects of one substituent (computed, isolated molecules, 298.15 K, ±0.02 eV)

Bond dissociation enthalpy

substituent	molecule	product	bond dissociation enthalpy (eV)
silyl	CCC(C)(C)[SiH3]	[CH2]C(C)([SiH3])CC + [H]	4.284
tert-butyl	CCC(C)(C)C(C)(C)C	[CH2]C(C)(CC)C(C)(C)C + [H]	4.369
acetyl	CCC(C)(C)C(C)=O	[CH2]C(C)(CC)C(C)=O + [H]	4.394
isopropyl	CCC(C)(C)C(C)C	[CH2]C(C)(CC)C(C)C + [H]	4.402
4-aminophenyl	CCC(C)(C)c1ccc(N)cc1	[CH2]C(C)(CC)c1ccc(N)cc1 + [H]	4.429
cyanomethyl	CCC(C)(C)CC#N	[CH2]C(C)(CC)CC#N + [H]	4.434
carboxy	CCC(C)(C)C(=O)O	[CH2]C(C)(CC)C(=O)O + [H]	4.435
2-thienyl	CCC(C)(C)c1cccs1	[CH2]C(C)(CC)c1cccs1 + [H]	4.447

substituent	molecule	product	bond dissociation enthalpy (eV)
carbamoyl	NC(=O)CC(=O)Nc1cccc(C(N)=O)c1	NC(=O)CC(=O)Nc1[c]c(C(N)=O)ccc1 + [H]	4.845
cyclopropyl	NC(=O)CC(=O)Nc1cccc(C2CC2)c1	NC(=O)CC(=O)Nc1[c]c(C2CC2)ccc1 + [H]	4.877
hydroxymethyl	NC(=O)CC(=O)Nc1cccc(CO)c1	NC(=O)CC(=O)Nc1[c]c(CO)ccc1 + [H]	4.910
acetamido	CC(=O)Nc1cccc(NC(=O)CC(N)=O)c1	CC(=O)Nc1[c]c(NC(=O)CC(N)=O)ccc1 + [H]	4.914
bromo	NC(=O)CC(=O)Nc1cccc(Br)c1	NC(=O)CC(=O)Nc1[c]c(Br)ccc1 + [H]	4.958
carboxy	NC(=O)CC(=O)Nc1cccc(C(=O)O)c1	NC(=O)CC(=O)Nc1[c]c(C(=O)O)ccc1 + [H]	4.977
chloro	NC(=O)CC(=O)Nc1cccc(Cl)c1	NC(=O)CC(=O)Nc1[c]c(Cl)ccc1 + [H]	4.979
cyano	N#Cc1cccc(NC(=O)CC(N)=O)c1	N#Cc1[c]c(NC(=O)CC(N)=O)ccc1 + [H]	4.982

Proton affinity

substituent	molecule	product	proton affinity (eV)
chloro	NC(C(=O)NCCl)C(F)(F)F	[NH3+]C(C(=O)NCCl)C(F)(F)F	8.977
formyl	NC(C(=O)NCC=O)C(F)(F)F	[NH3+]C(C(=O)NCC=O)C(F)(F)F	9.180
carboxy	NC(C(=O)NCC(=O)O)C(F)(F)F	[NH3+]C(C(=O)NCC(=O)O)C(F)(F)F	9.199
ethyl	CCCNC(=O)C(N)C(F)(F)F	CCCNC(=O)C([NH3+])C(F)(F)F	9.281
isopropyl	CC(C)CNC(=O)C(N)C(F)(F)F	CC(C)CNC(=O)C([NH3+])C(F)(F)F	9.297
hydroxymethyl	NC(C(=O)NCCO)C(F)(F)F	[NH3+]C(C(=O)NCCO)C(F)(F)F	9.340
acetamido	CC(=O)NCNC(=O)C(N)C(F)(F)F	CC(=O)NCNC(=O)C([NH3+])C(F)(F)F	9.385
aminomethyl	NCCNC(=O)C(N)C(F)(F)F	NCCNC(=O)C([NH3+])C(F)(F)F	9.462